Isomers (computed, isolated molecules, 298.15 K)

C7H12N2O3 (±0.9 kJ/mol):

isomer	ΔH relative to the lowest isomer listed (kJ/mol)
CC(=O)N[C@H]1CO[C@H](C(N)=O)C1	10.0
CC(=O)N[C@H]1CO[C@@H](C(N)=O)C1	0.0

C11H10F3NO2 (±3 kJ/mol):

isomer	ΔH relative to the lowest isomer listed (kJ/mol)
COc1ccc(/N=C/C=C/OC(F)(F)F)cc1	174.7
O=C(Cc1ccc(C(F)(F)F)cc1)/N=C/CO	70.5
Nc1ccc(CC(=O)C(=O)CC(F)(F)F)cc1	37.5
N[C@H]1C(=O)OC[C@@H]1c1ccc(C(F)(F)F)cc1	0.0

C8H12S2 (±0.8 kJ/mol):

isomer	ΔH relative to the lowest isomer listed (kJ/mol)
CS[C@@H]1C=C[C@H](SC)C=C1	4.5
CS[C@@H]1C=C[C@@H](SC)C=C1	0.0

C8H10N4O3 (±1 kJ/mol):

isomer	ΔH relative to the lowest isomer listed (kJ/mol)
CC(C)c1cc(/C(=N\O)[N+](=O)[O-])cnn1	9.0
CC(C)c1cc(/C(=N/O)[N+](=O)[O-])cnn1	0.0

C10H20N2O5S (±1.2 kJ/mol):

isomer	ΔH relative to the lowest isomer listed (kJ/mol)
CS(=O)(=O)C[C@H](C[N+](=O)[O-])N1CCC[C@@H]1CCO	1.5
CS(=O)(=O)C[C@H](C[N+](=O)[O-])N1CCC[C@H]1CCO	0.0

C11H8F3N (±1 kJ/mol):

isomer	ΔH relative to the lowest isomer listed (kJ/mol)
C/C(=C/c1ccc(C#N)cc1)C(F)(F)F	12.6
C/C(=C\c1ccc(C#N)cc1)C(F)(F)F	0.0

C6H8N2O4 (±2 kJ/mol):

isomer	ΔH relative to the lowest isomer listed (kJ/mol)
CC(=O)[C@H]1CC(=O)N([N+](=O)[O-])C1	499.4
CC(=O)N1C[C@H]([N+](=O)[O-])CC1=O	369.9
CC(=O)N[C@H](O)C(=O)OCC#N	183.3
CC(=O)NC(=O)CC(=O)C(N)=O	74.1
NC(=O)[C@H]1C[C@H](C(N)=O)OC1=O	40.2
NC(=O)N1C[C@H](C(=O)O)CC1=O	0.0

C21H20ClNS (±1.4 kJ/mol):

isomer	ΔH relative to the lowest isomer listed (kJ/mol)
Cc1c(S)cc(C[C@H]2C[C@H]2Cl)c2c(Nc3ccccc3)cccc12	7.2
Cc1c(S)cc(C[C@H]2C[C@@H]2Cl)c2c(Nc3ccccc3)cccc12	0.0